# Electron affinities of radicals (computed, isolated molecules, 298.15 K, machine-learned potential, ±0.5 kcal/mol)

radical,anion,electron affinity (kcal/mol)
[C]#CCNCCc1ccccc1,[C-]#CCNCCc1ccccc1,72.5
C#CC[N]CCc1ccccc1,C#CC[N-]CCc1ccccc1,30.2
CSC1=N[N]C(C=O)=C1,CSc1cc(C=O)[n-]n1,76.3